Computed bonds broken and formed (isolated molecules, 298.15 K, bond dissociation enthalpies in kJ/mol, ±2 kJ/mol):

Nc1ccc(F)cc1 + methane, C -> fluoromethane, CF + aniline, Nc1ccccc1; broken F-C in Nc1ccc(F)cc1 528.7, C-H in methane, C 438.0; formed F-C in fluoromethane, CF 461.5, C-H in aniline, Nc1ccccc1 475.5; ΔH 966.7 - 937.0 = 29.7 kJ/mol

CCC(=O)OCN(C)C + chloromethane, CCl -> ethane, CC + CN(C)COC(=O)CCl; broken C-C in CCC(=O)OCN(C)C 361.0, C-Cl in chloromethane, CCl 349.7; formed C-C in ethane, CC 376.5, C-Cl in CN(C)COC(=O)CCl 318.6; ΔH 710.7 - 695.1 = 15.6 kJ/mol

CC(=O)Nc1ccc(F)cc1 + hydrogen, [H][H] -> methane, C + O=CNc1ccc(F)cc1; broken C-C in CC(=O)Nc1ccc(F)cc1 368.3, H-H in hydrogen, [H][H] 435.4; formed C-H in methane, C 438.0, C-H in O=CNc1ccc(F)cc1 393.6; ΔH 803.7 - 831.6 = -27.9 kJ/mol

acetylacetone, CC(=O)CC(C)=O + bromine, BrBr -> CC(=O)CC(=O)CBr + hydrogen bromide, Br; broken C-H in acetylacetone, CC(=O)CC(C)=O 403.2, Br-Br in bromine, BrBr 192.5; formed C-Br in CC(=O)CC(=O)CBr 262.4, H-Br in hydrogen bromide, Br 364.7; ΔH 595.7 - 627.1 = -31.4 kJ/mol